Calculated positions (bohr) and forces (hartree/bohr, ±0.00018), distorted molecules. Atoms in the order of the SMILES, hydrogens last

C#CC[C@H]1O[C@H]1C#C

Energy above the relaxed shape: 0.3297 hartree

{"atoms": ["C", "C", "C", "C", "O", "C", "C", "C", "H", "H", "H", "H", "H", "H"],
 "positions": [[-3.775, -0.413, 3.333], [-2.893, 0.631, 2.062], [-1.882, 1.686, -0.343], [-0.787, -0.536, -1.986], [0.778, 0.307, -3.907], [1.601, -1.403, -2.365], [3.686, -0.436, -0.684], [5.477, 0.201, 0.954], [-4.933, -1.212, 5.532], [-0.203, 2.707, 0.584], [-3.081, 3.095, -1.071], [-2.637, -1.412, -2.243], [2.014, -3.136, -2.619], [6.433, 0.459, 2.283]],
 "forces": [[-0.4367, -0.4789, 0.6855], [0.3705, 0.441, -0.6135], [0.0928, -0.0108, 0.0863], [-0.1417, 0.0805, 0.0414], [-0.0339, 0.0415, -0.1057], [0.107, 0.0604, 0.1211], [0.1097, 0.0356, 0.1135], [-0.2709, -0.087, -0.3085], [0.0467, 0.0253, -0.0928], [-0.0145, -0.0019, -0.0285], [-0.0146, 0.0056, -0.0244], [0.0167, -0.0281, -0.0269], [0.0185, -0.1269, -0.0461], [0.1505, 0.0436, 0.1986]]}

COCCC(=O)C(=O)Cc1ccco1

Energy above the relaxed shape: 0.0157 hartree

{"atoms": ["C", "O", "C", "C", "C", "O", "C", "O", "C", "C", "C", "C", "C", "O", "H", "H", "H", "H", "H", "H", "H", "H", "H", "H", "H", "H"],
 "positions": [[-1.602, 5.041, -2.336], [0.811, 4.25, -1.477], [2.257, 3.218, -3.537], [4.658, 2.214, -2.271], [4.151, 0.888, 0.153], [5.456, 1.008, 1.986], [1.88, -0.943, 0.232], [1.31, -2.104, -1.762], [0.468, -1.095, 2.731], [-1.642, -2.964, 2.726], [-4.137, -2.792, 2.613], [-5.138, -5.192, 2.564], [-3.183, -6.795, 2.751], [-0.982, -5.42, 2.766], [-1.286, 6.549, -3.753], [-2.634, 5.86, -0.686], [-2.638, 3.474, -3.142], [2.677, 4.69, -4.896], [1.228, 1.686, -4.433], [5.625, 1.015, -3.631], [5.999, 3.707, -1.814], [-0.194, 0.832, 3.127], [1.881, -1.492, 4.162], [-5.201, -0.941, 2.474], [-7.056, -5.814, 2.592], [-2.852, -8.837, 2.774]],
 "forces": [[0.0069, 0.0221, 0.0114], [-0.002, -0.0067, -0.0094], [0.0038, 0.0004, 0.0293], [0.0044, 0.0146, -0.0181], [-0.0243, -0.0249, -0.0128], [0.0177, 0.0071, 0.0212], [-0.018, -0.017, -0.0532], [0.0142, 0.0275, 0.0562], [-0.0006, -0.0011, -0.0109], [0.0363, 0.0051, -0.0004], [-0.04, 0.0826, -0.0078], [-0.024, -0.04, 0.008], [0.0308, -0.0146, -0.0067], [0.0059, -0.0147, 0.0063], [-0.0088, -0.0066, 0.0037], [0.0085, -0.0084, -0.0144], [-0.0046, -0.0035, -0.0029], [0.0016, 0.0033, -0.0046], [-0.0027, -0.0014, -0.0016], [0.0004, -0.0078, 0.0027], [-0.0032, 0.0037, -0.0004], [-0.0016, -0.0048, -0.0013], [0.0013, -0.0029, 0.0045], [0.0149, -0.0289, 0.0036], [-0.0082, 0.0033, -0.0026], [-0.0085, 0.0133, 0.0003]]}

O=[N+]([O-])C[C@H](CO)Cc1ccccc1

Energy above the relaxed shape: 0.0682 hartree

{"atoms": ["O", "N", "O", "C", "C", "C", "O", "C", "C", "C", "C", "C", "C", "C", "H", "H", "H", "H", "H", "H", "H", "H", "H", "H", "H", "H", "H"],
 "positions": [[-1.53, -0.295, 5.247], [-0.467, 1.812, 4.784], [-0.936, 3.839, 5.987], [1.101, 1.966, 2.58], [-0.387, 2.651, 0.157], [-1.87, 5.041, 0.608], [-0.534, 7.177, 1.282], [-1.902, 0.436, -0.736], [-0.423, -1.756, -1.496], [1.037, -1.9, -3.698], [2.529, -3.876, -4.449], [2.642, -6.066, -2.839], [1.255, -6.066, -0.682], [-0.192, -3.982, 0.157], [2.497, 3.446, 2.86], [2.103, 0.228, 2.41], [1.1, 2.979, -1.449], [-3.564, 4.513, 1.531], [-2.709, 5.742, -1.404], [-0.492, 7.029, 3.043], [-3.088, 1.131, -2.519], [-3.322, -0.241, 0.577], [0.843, -0.198, -5.004], [3.355, -3.976, -6.14], [3.813, -7.606, -3.452], [1.359, -7.658, 0.576], [-1.241, -3.877, 1.668]],
 "forces": [[0.0264, 0.0482, -0.0067], [-0.0555, -0.0044, 0.0407], [0.0114, -0.0422, -0.0227], [0.0277, 0.0187, -0.0239], [0.0439, 0.0019, -0.0112], [-0.0285, 0.0121, -0.1132], [0.002, -0.0035, 0.0052], [-0.0545, 0.0189, -0.0462], [0.0429, -0.0766, 0.0209], [-0.0183, 0.0559, -0.0269], [-0.0331, -0.0385, 0.0848], [0.0055, 0.0373, -0.0399], [-0.0149, 0.0077, 0.0405], [0.0465, 0.0362, -0.1281], [-0.0026, 0.0022, 0.0065], [0.0023, -0.0154, -0.0033], [-0.0205, -0.002, 0.0347], [-0.0163, 0.007, 0.0299], [0.0163, -0.0267, 0.0383], [0.0103, 0.0101, 0.034], [0.0228, -0.0126, 0.0344], [-0.0028, 0.0065, 0.0085], [0.0054, -0.0238, 0.0147], [0.0345, 0.0041, -0.0634], [-0.0002, -0.007, 0.0035], [-0.0007, -0.0064, 0.0018], [-0.0499, -0.0077, 0.087]]}

CN(C)CN(C=O)CCCl

Energy above the relaxed shape: 0.3006 hartree

{"atoms": ["C", "N", "C", "C", "N", "C", "O", "C", "C", "Cl", "H", "H", "H", "H", "H", "H", "H", "H", "H", "H", "H", "H", "H"],
 "positions": [[0.101, 3.514, -2.462], [-0.899, 0.822, -2.608], [-2.821, 1.0, -4.173], [-1.725, 0.196, -0.047], [0.454, -0.185, 1.535], [1.066, 1.506, 3.757], [2.515, 1.381, 5.201], [2.272, -2.169, 1.416], [2.168, -4.123, 3.046], [-0.835, -5.671, 2.808], [0.974, 3.839, -4.57], [-1.221, 4.926, -1.83], [1.546, 3.549, -1.202], [-2.216, 1.052, -6.342], [-4.272, 1.778, -4.087], [-3.31, -1.351, -4.564], [-2.791, 1.806, 0.604], [-2.381, -1.404, -0.286], [-0.397, 2.755, 3.561], [2.193, -2.725, -0.092], [4.252, -1.307, 1.417], [3.634, -5.434, 3.012], [2.1, -3.723, 5.257]],
 "forces": [[0.0108, -0.0295, -0.0875], [0.0818, 0.0801, 0.0681], [0.1545, -0.2521, -0.1765], [0.1088, 0.1244, 0.0045], [0.0375, 0.0407, 0.088], [-0.2017, -0.0315, -0.23], [0.1967, -0.0271, 0.1753], [0.0559, 0.1928, 0.1693], [-0.042, -0.0644, 0.1627], [-0.0055, -0.0127, -0.0078], [-0.0252, 0.0032, 0.0553], [-0.016, 0.0051, -0.0072], [0.0487, 0.0009, 0.0355], [-0.0025, 0.0163, 0.0425], [-0.2339, 0.1404, 0.0373], [-0.0081, 0.055, 0.0144], [-0.0161, -0.0052, 0.0165], [-0.0948, -0.1521, -0.0102], [-0.0421, 0.056, 0.0086], [-0.0146, -0.1162, -0.3031], [-0.0211, -0.0062, 0.009], [0.0227, -0.0255, -0.0168], [0.0061, 0.0074, -0.048]]}

CC(=O)COC(=O)OCC(=O)O

Energy above the relaxed shape: 0.0137 hartree

{"atoms": ["C", "C", "O", "C", "O", "C", "O", "O", "C", "C", "O", "O", "H", "H", "H", "H", "H", "H", "H", "H"],
 "positions": [[-0.805, -2.675, -3.583], [-2.55, -3.988, -1.676], [-2.958, -6.135, -1.642], [-4.061, -2.246, 0.225], [-3.272, 0.276, 0.258], [-1.114, 0.702, 1.501], [0.158, -0.893, 2.502], [-0.622, 3.152, 1.44], [1.765, 3.861, 2.466], [3.837, 2.998, 0.754], [3.673, 1.95, -1.237], [6.134, 3.673, 1.729], [-1.854, -1.191, -4.563], [-0.097, -4.034, -4.79], [0.773, -1.72, -2.572], [-5.951, -2.278, -0.388], [-3.963, -3.175, 2.058], [1.797, 5.84, 2.622], [1.99, 2.95, 4.267], [7.416, 3.078, 0.667]],
 "forces": [[-0.0112, 0.0293, 0.0438], [0.0101, 0.1022, 0.0001], [-0.0136, -0.0855, 0.0016], [0.03, -0.0315, -0.0061], [0.0057, 0.0186, 0.0046], [-0.0022, -0.0145, -0.0009], [0.0007, 0.0017, 0.0014], [-0.0002, 0.0166, -0.0035], [-0.0133, -0.0339, -0.0079], [0.0375, 0.0049, -0.0056], [-0.0112, -0.0041, -0.0023], [-0.0364, 0.0108, 0.0252], [0.0012, -0.003, -0.0007], [0.014, -0.0264, -0.0276], [-0.0102, -0.0064, -0.0066], [-0.0243, 0.0039, -0.0087], [0.0026, 0.0042, 0.0019], [-0.0018, 0.0244, 0.0027], [0.0045, -0.0001, 0.0098], [0.0182, -0.0112, -0.0212]]}

CC(=O)C[C@H](O)B(O)O

Energy above the relaxed shape: 0.0538 hartree

{"atoms": ["C", "C", "O", "C", "C", "O", "B", "O", "O", "H", "H", "H", "H", "H", "H", "H", "H", "H"],
 "positions": [[5.004, -2.241, 1.157], [2.486, -0.804, 1.755], [2.125, 0.272, 3.702], [0.616, -0.628, -0.47], [-1.414, 1.31, 0.376], [-2.816, 0.568, 2.284], [-3.37, 1.655, -2.046], [-2.502, 2.195, -4.307], [-5.984, 1.299, -1.498], [4.43, -4.158, 0.529], [5.99, -1.659, -0.298], [6.158, -2.593, 2.836], [1.666, 0.18, -2.247], [-0.07, -2.459, -0.773], [-0.541, 3.123, 0.696], [-1.78, 0.562, 3.814], [-3.808, 2.216, -5.513], [-6.143, 0.93, 0.086]],
 "forces": [[-0.0725, -0.0568, 0.0818], [0.0404, -0.0111, -0.0521], [-0.0036, 0.0059, 0.0283], [0.0354, 0.058, 0.0095], [0.0098, 0.0094, -0.1096], [-0.0353, -0.027, 0.085], [-0.0323, -0.0128, 0.0686], [0.018, 0.0045, -0.0182], [0.0542, 0.0371, -0.1499], [-0.0019, 0.0059, 0.0043], [0.0484, 0.0452, -0.0714], [-0.0023, 0.0098, -0.0029], [-0.0181, -0.0208, 0.0327], [-0.0155, -0.0263, -0.0121], [0.0117, 0.0085, 0.002], [-0.0085, -0.0012, -0.0117], [-0.0141, 0.0025, -0.0173], [-0.0137, -0.0309, 0.133]]}